# Reaction thermochemistry, computed (isolated molecules, 298.15 K, machine-learned potential, ±0.7 kcal/mol)

reaction: heat of reaction (kcal/mol)
- CC=CCP(=O)(OC)OC + ClCl → CC=CC(Cl)P(=O)(OC)OC + Cl: -25.4
- CC=CCP(=O)(OC)OC + Br → CCC(Br)CP(=O)(OC)OC: -16.0
- CC=CCP(=O)(OC)OC + O → COP(=O)(CCC(C)O)OC: -11.0
- CC=CCP(=O)(OC)OC + O → CC=CCP(=O)(O)OC + CO: 3.3
- C=CC=CC(=O)CF + [H][H] → C=CC=CC(O)CF: -15.3
- C=CC=CC(=O)CF + O → CC(O)C=CC(=O)CF: -7.3
- C=CC=CC(=O)CF + CN → C=CC=CC(CF)=NC + O: -1.5
- C=CC=CC(=O)CF + Cl → C=CCC(Cl)C(=O)CF: -6.2
- O=Cc1nccc(S)n1 + CN → CN=Cc1nccc(S)n1 + O: -6.9
- O=Cc1nccc(S)n1 + O[N+](=O)[O-] → O=Cc1ncc([N+](=O)[O-])c(S)n1 + O: -23.7
- O=Cc1nccc(S)n1 + O[N+](=O)[O-] → O=Cc1nc(S)cc([N+](=O)[O-])n1 + O: -25.1
- O=Cc1nccc(S)n1 + C#N → N#CC(O)c1nccc(S)n1: -16.0
- CC1NC1OC(F)(F)F + ClCl → CC1NC1(Cl)OC(F)(F)F + Cl: -27.4
- CC1NC1OC(F)(F)F + ClCl → CC1(Cl)NC1OC(F)(F)F + Cl: -30.7
- Cc1ccc(C=CCOO)cc1 + Cl → Cc1ccc(C(Cl)CCOO)cc1: -12.5
- Cc1ccc(C=CCOO)cc1 + ClCl → Cc1ccc(C=CCOO)c(Cl)c1 + Cl: -28.9
- Cc1ccc(C=CCOO)cc1 + ClCl → Cc1ccc(C=CCOO)cc1Cl + Cl: -30.1
- Cc1ccc(C=CCOO)cc1 → Cc1ccc(C=CC=O)cc1 + O: -62.4
- COC1(NC(C)=O)CC(N)CS1 + ClCl → COC1(NC(C)=O)CC(N)C(Cl)S1 + Cl: -29.8
- COC1(NC(C)=O)CC(N)CS1 + C → CC + COC1(NC=O)CC(N)CS1: 9.2
- COC1(NC(C)=O)CC(N)CS1 + OO → COC1(NC(C)=O)CC(N)CS1=O + O: -52.5
- COC1(NC(C)=O)CC(N)CS1 + ClCl → COC1(NC(C)=O)CC(N)(Cl)CS1 + Cl: -34.3
- C=CC1CCCC(CN)C1 + C → C=C + CC1CCCC(CN)C1: 4.9
- C=CC1CCCC(CN)C1 + ClCl → C=CC1CCCC(C(N)Cl)C1 + Cl: -36.2
- C=CC1CCCC(CN)C1 + BrBr → NCC1CCCC(C(Br)CBr)C1: -30.0
- C=CC1CCCC(CN)C1 + Br → CC(Br)C1CCCC(CN)C1: -19.0
- C=CC1CC1c1ccc(N)cc1 + O → Nc1ccc(C2CC2CCO)cc1: -8.9
- C=CC1CC1c1ccc(N)cc1 + [H][H] → C=CCC(C)c1ccc(N)cc1: -34.3
- C=CC1CC1c1ccc(N)cc1 + ClCl → C=CC1CC1c1ccc(N)c(Cl)c1 + Cl: -30.5
- C=CC1CC1c1ccc(N)cc1 + O[N+](=O)[O-] → C=CC1CC1c1ccc(N)c([N+](=O)[O-])c1 + O: -32.7